Effects of one substituent (computed, gas phase, 298.15 K, from a machine-learned potential, ±2 kJ/mol)

Bond dissociation enthalpy:

| substituent | molecule | product | bond dissociation enthalpy (kJ/mol) |
| --- | --- | --- | --- |
| methyl | CC(Br)CCCl | CC(Br)[CH]CCl + [H] | 407 |
| dihydroxyboryl | OB(O)C(Br)CCCl | OB(O)C(Br)[CH]CCl + [H] | 409 |
| 2-oxopropyl | CC(=O)CC(Br)CCCl | CC(=O)CC(Br)[CH]CCl + [H] | 404 |
| H | ClCCCBr | ClC[CH]CBr + [H] | 408 |
| methoxy | COC(Br)CCCl | COC(Br)[CH]CCl + [H] | 410 |
| 4-(trifluoromethyl)phenyl | FC(F)(F)c1ccc(C(Br)CCCl)cc1 | FC(F)(F)c1ccc(C(Br)[CH]CCl)cc1 + [H] | 408 |

| substituent | molecule | product | bond dissociation enthalpy (kJ/mol) |
| --- | --- | --- | --- |
| phenoxy | COCC=C=COc1ccccc1 | COCC=C=[C]Oc1ccccc1 + [H] | 404 |
| hydroxy | COCC=C=CO | COCC=C=[C]O + [H] | 403 |
| H | C=C=CCOC | [CH]=C=CCOC + [H] | 379 |
| oxiranyl | COCC=C=CC1CO1 | COCC=C=[C]C1CO1 + [H] | 379 |
| cyclopropyl | COCC=C=CC1CC1 | COCC=C=[C]C1CC1 + [H] | 365 |
| phenyl | COCC=C=Cc1ccccc1 | COCC=C=[C]c1ccccc1 + [H] | 363 |
| methyl | CC=C=CCOC | C[C]=C=CCOC + [H] | 366 |
| trifluoromethyl | COCC=C=CC(F)(F)F | COCC=C=[C]C(F)(F)F + [H] | 399 |

Deprotonation enthalpy:

| substituent | molecule | product | deprotonation enthalpy (kJ/mol) |
| --- | --- | --- | --- |
| acetamido | C=CCCC(=O)OC(=O)CNC(C)=O | C=CC[CH-]C(=O)OC(=O)CNC(C)=O | 1436 |
| phenyl | C=CCCC(=O)OC(=O)Cc1ccccc1 | C=CC[CH-]C(=O)OC(=O)Cc1ccccc1 | 1463 |
| 2-hydroxyethyl | C=CCCC(=O)OC(=O)CCCO | C=CC[CH-]C(=O)OC(=O)CCCO | 1451 |
| 4-chlorophenyl | C=CCCC(=O)OC(=O)Cc1ccc(Cl)cc1 | C=CC[CH-]C(=O)OC(=O)Cc1ccc(Cl)cc1 | 1454 |
| 4-cyanophenyl | C=CCCC(=O)OC(=O)Cc1ccc(C#N)cc1 | C=CC[CH-]C(=O)OC(=O)Cc1ccc(C#N)cc1 | 1434 |
| H | C=CCCC(=O)OC(C)=O | C=CC[CH-]C(=O)OC(C)=O | 1467 |
| difluoromethyl | C=CCCC(=O)OC(=O)CC(F)F | C=CC[CH-]C(=O)OC(=O)CC(F)F | 1438 |